## Computed deprotonation enthalpies (gas phase, 298.15 K, ±0.02 eV)

### O=C1OCCC1C(F)F

ion formed         atom  deprotonation enthalpy (eV)
O=C1OCC[C-]1C(F)F  C     15.227

### O=C1OCCC1CF

ion formed      atom  deprotonation enthalpy (eV)
O=C1OCC[C-]1CF  C     15.494

### O=C1OCCC1CO

ion formed      atom  deprotonation enthalpy (eV)
O=C1OCC[C-]1CO  C     15.718
O=C1OCCC1C[O-]  O     15.816

### O=C1OCCC1O

ion formed     atom  deprotonation enthalpy (eV)
O=C1OCCC1[O-]  O     15.684
O=C1OCC[C-]1O  C     16.036

### O=CC1CCOC1=O

ion formed       atom  deprotonation enthalpy (eV)
O=C[C-]1CCOC1=O  C     14.552

### O=CC1COC(=O)C1

ion formed          atom  deprotonation enthalpy (eV)
O=C[C-]1COC(=O)C1   C     15.110
O=CC1[CH-]C(=O)OC1  C     15.399

### C#CCC1(C)OCCO1

ion formed         atom  deprotonation enthalpy (eV)
[C-]#CCC1(C)OCCO1  C     16.294

### CC(=O)C1(C)OCCO1

ion formed             atom  deprotonation enthalpy (eV)
[CH2-]C(=O)C1(C)OCCO1  C     15.720

### CC1(B(O)O)OCCO1

ion formed          atom  deprotonation enthalpy (eV)
CC1(B([O-])O)OCCO1  O     15.276